Isomers, computed (isolated molecules, 298.15 K, ±0.3 kcal/mol)

C11H15FOSi:

| isomer | enthalpy above the lowest of these (kcal/mol) |
| --- | --- |
| C[Si](C)(C)O/C=C\c1ccc(F)cc1 | 0.0 |
| C[Si](C)(C)O/C=C/c1ccc(F)cc1 | 1.3 |

C20H23NO2:

| isomer | enthalpy above the lowest of these (kcal/mol) |
| --- | --- |
| O=C(N[C@@H]1CCC[C@@H]2CCCO[C@H]21)c1ccc2ccccc2c1 | 0.0 |
| O=C(N[C@@H]1CCC[C@H]2CCCO[C@@H]21)c1ccc2ccccc2c1 | 0.7 |
| O=C(N[C@@H]1CCC[C@H]2CCCO[C@H]21)c1ccc2ccccc2c1 | 2.9 |
| O=C(N[C@@H]1CCC[C@@H]2CCCO[C@@H]21)c1ccc2ccccc2c1 | 6.5 |